Computed vibrations (gas phase, harmonic)

**CC(C)C1CNC1, C6H13N**

Frequencies (harmonic, cm-1): 97, 141, 174, 232, 254, 310, 344, 438, 464, 642, 758, 893, 895, 930, 960, 965, 984, 1005, 1031, 1036, 1108, 1121, 1167, 1193, 1210, 1244, 1262, 1283, 1303, 1353, 1360, 1376, 1404, 1415, 1421, 1493, 1499, 1508, 1511, 1516, 1532, 2995, 2997, 3005, 3025, 3027, 3054, 3089, 3093, 3098, 3102, 3107, 3110, 3531
Zero-point energy: 115.9 kcal/mol
Entropy at 298.15 K (vibrations below 60 cm^-1 counted as 60): 359.5 J/(mol K)
Rotational constants (GHz): 4.803, 1.826, 1.425

**CC(C)[C@@H]1CN[C@@H]1CN, C7H16N2**

Frequencies (harmonic, cm-1): 87, 116, 143, 150, 213, 226, 250, 265, 290, 313, 378, 453, 474, 552, 701, 777, 814, 882, 902, 931, 944, 966, 986, 995, 1023, 1039, 1074, 1086, 1123, 1147, 1163, 1184, 1206, 1233, 1253, 1278, 1296, 1312, 1347, 1351, 1357, 1390, 1404, 1416, 1423, 1437, 1493, 1498, 1509, 1512, 1516, 1526, 1658, 2987, 3000, 3016, 3021, 3025, 3028, 3052, 3068, 3089, 3097, 3102, 3108, 3110, 3502, 3516, 3591
Zero-point energy: 144.9 kcal/mol
Entropy at 298.15 K (vibrations below 60 cm^-1 counted as 60): 409.3 J/(mol K)
Rotational constants (GHz): 2.521, 1.080, 0.862

**CC(C)[C@@H]1CN[C@@]2(C(C)C)[C@@H]1C[C@@H](C(N)=O)[C@@H]2N(C)C, C16H31N3O**

Frequencies (harmonic, cm-1): 49, 60, 65, 74, 76, 112, 118, 135, 156, 166, 204, 205, 225, 229, 238, 246, 254, 258, 267, 272, 289, 315, 321, 358, 365, 366, 381, 402, 402, 437, 446, 482, 508, 526, 561, 571, 587, 616, 629, 695, 745, 767, 817, 855, 883, 901, 910, 910, 926, 930, 951, 964, 972, 977, 986, 1012, 1024, 1039, 1052, 1074, 1075, 1096, 1103, 1107, 1117, 1121, 1140, 1151, 1168, 1175, 1189, 1193, 1198, 1205, 1213, 1257, 1266, 1276, 1289, 1297, 1310, 1322, 1325, 1336, 1340, 1349, 1354, 1366, 1368, 1376, 1379, 1398, 1402, 1404, 1409, 1422, 1424, 1447, 1462, 1478, 1490, 1492, 1494, 1499, 1499, 1502, 1506, 1511, 1513, 1513, 1517, 1518, 1523, 1530, 1623, 1757, 2866, 2927, 2949, 2990, 3006, 3024, 3025, 3030, 3031, 3034, 3045, 3046, 3075, 3078, 3079, 3096, 3096, 3098, 3101, 3103, 3104, 3107, 3111, 3114, 3116, 3132, 3150, 3153, 3544, 3601, 3737
Zero-point energy: 291.2 kcal/mol
Entropy at 298.15 K (vibrations below 60 cm^-1 counted as 60): 631.4 J/(mol K)
Rotational constants (GHz): 0.447, 0.278, 0.222

**CC(C)[C@@H]1CN[C@@]2(C(C)C)[C@@H]1C[C@H](C(N)=O)[C@@H]2N(C)C, C16H31N3O**

Frequencies (harmonic, cm-1): 29, 56, 65, 76, 98, 115, 125, 127, 140, 167, 181, 211, 219, 225, 237, 239, 245, 256, 267, 287, 290, 298, 315, 319, 333, 353, 364, 382, 421, 437, 452, 475, 489, 522, 546, 594, 603, 633, 653, 681, 729, 758, 808, 840, 864, 889, 894, 904, 925, 931, 943, 967, 971, 981, 992, 1002, 1012, 1042, 1060, 1076, 1088, 1092, 1097, 1105, 1112, 1127, 1134, 1166, 1174, 1175, 1187, 1194, 1199, 1208, 1216, 1243, 1248, 1266, 1278, 1290, 1298, 1314, 1327, 1331, 1337, 1350, 1358, 1361, 1367, 1379, 1392, 1402, 1404, 1409, 1414, 1420, 1421, 1448, 1457, 1479, 1490, 1492, 1494, 1499, 1502, 1504, 1510, 1511, 1511, 1516, 1518, 1521, 1523, 1533, 1623, 1751, 2954, 2985, 3006, 3016, 3023, 3024, 3027, 3031, 3038, 3038, 3056, 3061, 3063, 3067, 3069, 3089, 3092, 3095, 3099, 3100, 3102, 3108, 3108, 3110, 3110, 3114, 3117, 3134, 3564, 3608, 3748
Zero-point energy: 291.1 kcal/mol
Entropy at 298.15 K (vibrations below 60 cm^-1 counted as 60): 633.7 J/(mol K)
Rotational constants (GHz): 0.454, 0.287, 0.216

**CC(C)[C@@H]1CN[C@@]2(C(C)C)[C@@H]1C[C@H](C(N)=O)[C@H]2N(C)C, C16H31N3O**

Frequencies (harmonic, cm-1): 39, 55, 63, 71, 81, 99, 118, 125, 134, 144, 160, 192, 205, 228, 235, 240, 245, 250, 264, 278, 284, 301, 309, 328, 337, 344, 375, 392, 412, 442, 446, 479, 522, 538, 559, 590, 603, 622, 646, 708, 724, 774, 819, 853, 873, 888, 902, 908, 930, 931, 944, 965, 974, 980, 992, 1003, 1018, 1040, 1054, 1069, 1076, 1093, 1094, 1099, 1123, 1126, 1138, 1165, 1173, 1177, 1190, 1196, 1205, 1212, 1219, 1241, 1246, 1268, 1285, 1298, 1304, 1319, 1323, 1331, 1342, 1348, 1353, 1362, 1371, 1374, 1403, 1404, 1410, 1420, 1421, 1429, 1436, 1437, 1462, 1476, 1490, 1494, 1494, 1498, 1501, 1502, 1507, 1511, 1514, 1517, 1518, 1519, 1524, 1527, 1624, 1756, 2934, 2967, 2982, 3017, 3018, 3024, 3026, 3027, 3032, 3035, 3052, 3062, 3067, 3068, 3070, 3076, 3086, 3095, 3097, 3101, 3101, 3108, 3110, 3112, 3118, 3119, 3130, 3159, 3558, 3607, 3750
Zero-point energy: 291.2 kcal/mol
Entropy at 298.15 K (vibrations below 60 cm^-1 counted as 60): 641.2 J/(mol K)
Rotational constants (GHz): 0.461, 0.274, 0.221

**CC(C)[C@@H]1CN[C@@]2(NCc3nccnn3)[C@@]3(O)C[C@@H](O)CC[C@@]132, C16H25N5O2**

Frequencies (harmonic, cm-1): 21, 38, 57, 66, 79, 100, 114, 145, 158, 172, 200, 212, 232, 236, 253, 270, 284, 286, 307, 331, 345, 366, 373, 393, 404, 428, 443, 455, 480, 499, 520, 529, 558, 594, 627, 646, 655, 684, 695, 732, 754, 779, 792, 800, 825, 838, 868, 885, 889, 905, 919, 932, 944, 963, 978, 987, 997, 999, 1008, 1023, 1049, 1056, 1067, 1072, 1084, 1104, 1107, 1108, 1132, 1145, 1160, 1173, 1181, 1192, 1202, 1215, 1217, 1246, 1251, 1258, 1276, 1285, 1298, 1303, 1311, 1325, 1338, 1343, 1356, 1357, 1371, 1388, 1393, 1394, 1409, 1412, 1424, 1426, 1446, 1452, 1471, 1476, 1490, 1495, 1497, 1501, 1506, 1510, 1512, 1517, 1534, 1575, 1603, 3020, 3024, 3028, 3032, 3039, 3050, 3054, 3061, 3065, 3077, 3083, 3085, 3103, 3105, 3110, 3125, 3132, 3142, 3150, 3175, 3207, 3489, 3502, 3638, 3838
Zero-point energy: 259.4 kcal/mol
Entropy at 298.15 K (vibrations below 60 cm^-1 counted as 60): 620.1 J/(mol K)
Rotational constants (GHz): 0.499, 0.184, 0.157